Bond dissociation enthalpies (computed, isolated molecules, 298.15 K, ±1.9 kJ/mol):

CC1CCCC1CO:

bond: radicals formed | bond dissociation enthalpy (kJ/mol)
- O-H: CC1CCCC1C[O] + hydrogen atom, [H] | 436
- C-H: [CH2]C1CCCC1CO + hydrogen atom, [H] | 423
- C-H: CC1[CH]CCC1CO + hydrogen atom, [H] | 404
- C-H: CC1CC[CH]C1CO + hydrogen atom, [H] | 403
- C-H: CC1CCC[C]1CO + hydrogen atom, [H] | 403
- C-H: CC1C[CH]CC1CO + hydrogen atom, [H] | 402
- C-H: CC1CCCC1[CH]O + hydrogen atom, [H] | 395
- C-H: C[C]1CCCC1CO + hydrogen atom, [H] | 393
- C-O: [CH2]C1CCCC1C + hydroxyl radical, [OH] | 390
- C-C: methyl radical, [CH3] + OCC1[CH]CCC1 | 360
- C-C: CC1[CH]CCC1 + [CH2]O | 348

CC1CCCC1Cl:

- C-H: [CH2]C1CCCC1Cl + hydrogen atom, [H] | 426
- C-H: CC1[CH]CCC1Cl + hydrogen atom, [H] | 406
- C-H: CC1C[CH]CC1Cl + hydrogen atom, [H] | 404
- C-H: CC1CC[CH]C1Cl + hydrogen atom, [H] | 401
- C-H: CC1CCC[C]1Cl + hydrogen atom, [H] | 397
- C-H: C[C]1CCCC1Cl + hydrogen atom, [H] | 387
- C-C: methyl radical, [CH3] + ClC1[CH]CCC1 | 358
- C-Cl: CC1[CH]CCC1 + chlorine atom, [Cl] | 350

CC1CCCC1N:

- C-H: [CH2]C1CCCC1N + hydrogen atom, [H] | 422
- N-H: CC1CCCC1[NH] + hydrogen atom, [H] | 418
- C-H: CC1CC[CH]C1N + hydrogen atom, [H] | 409
- C-H: CC1[CH]CCC1N + hydrogen atom, [H] | 404
- C-H: CC1C[CH]CC1N + hydrogen atom, [H] | 403
- C-H: C[C]1CCCC1N + hydrogen atom, [H] | 397
- C-H: CC1CCC[C]1N + hydrogen atom, [H] | 377
- C-C: methyl radical, [CH3] + NC1[CH]CCC1 | 364
- C-N: CC1[CH]CCC1 + amino radical, [NH2] | 351

CC1CCCC1N(C)C:

- C-H: [CH2]C1CCCC1N(C)C + hydrogen atom, [H] | 424
- C-H: CC1[CH]CCC1N(C)C + hydrogen atom, [H] | 407
- C-H: CC1CC[CH]C1N(C)C + hydrogen atom, [H] | 406
- C-H: CC1C[CH]CC1N(C)C + hydrogen atom, [H] | 403
- C-H: C[C]1CCCC1N(C)C + hydrogen atom, [H] | 399
- C-H: [CH2]N(C)C1CCCC1C + hydrogen atom, [H] | 389
- C-H: CC1CCC[C]1N(C)C + hydrogen atom, [H] | 377
- C-C: methyl radical, [CH3] + CN(C)C1[CH]CCC1 | 364
- C-N: C[N]C1CCCC1C + methyl radical, [CH3] | 322
- C-N: CC1[CH]CCC1 + C[N]C | 319

CC1CCCC1O:

- O-H: CC1CCCC1[O] + hydrogen atom, [H] | 436
- C-H: [CH2]C1CCCC1O + hydrogen atom, [H] | 422
- C-H: CC1[CH]CCC1O + hydrogen atom, [H] | 406
- C-H: CC1CC[CH]C1O + hydrogen atom, [H] | 405
- C-H: CC1C[CH]CC1O + hydrogen atom, [H] | 404
- C-H: C[C]1CCCC1O + hydrogen atom, [H] | 397
- C-H: CC1CCC[C]1O + hydrogen atom, [H] | 391
- C-O: CC1[CH]CCC1 + hydroxyl radical, [OH] | 390
- C-C: methyl radical, [CH3] + OC1[CH]CCC1 | 363

CC1CCCC1[N+](=O)[O-]:

- C-H: [CH2]C1CCCC1[N+](=O)[O-] + hydrogen atom, [H] | 428
- C-H: CC1[CH]CCC1[N+](=O)[O-] + hydrogen atom, [H] | 408
- C-H: CC1C[CH]CC1[N+](=O)[O-] + hydrogen atom, [H] | 407
- C-H: CC1CC[CH]C1[N+](=O)[O-] + hydrogen atom, [H] | 406
- C-H: C[C]1CCCC1[N+](=O)[O-] + hydrogen atom, [H] | 394
- C-H: CC1CCC[C]1[N+](=O)[O-] + hydrogen atom, [H] | 387
- C-C: methyl radical, [CH3] + O=[N+]([O-])C1[CH]CCC1 | 364
- C-N: CC1[CH]CCC1 + O=[N+][O-] | 256

CCC1CCCC1C:

- C-H: [CH2]CC1CCCC1C + hydrogen atom, [H] | 424
- C-H: [CH2]C1CCCC1CC + hydrogen atom, [H] | 423
- C-H: C[CH]C1CCCC1C + hydrogen atom, [H] | 412
- C-H: CCC1CC[CH]C1C + hydrogen atom, [H] | 404
- C-H: CCC1[CH]CCC1C + hydrogen atom, [H] | 404
- C-H: CCC1C[CH]CC1C + hydrogen atom, [H] | 402
- C-H: CC[C]1CCCC1C + hydrogen atom, [H] | 401
- C-H: CCC1CCC[C]1C + hydrogen atom, [H] | 398
- C-C: methyl radical, [CH3] + [CH2]C1CCCC1C | 372
- C-C: CCC1[CH]CCC1 + methyl radical, [CH3] | 362
- C-C: ethyl radical, [CH2]C + CC1[CH]CCC1 | 358

CCC1CCCC1C=O:

- C-H: [CH2]CC1CCCC1C=O + hydrogen atom, [H] | 424
- C-H: C[CH]C1CCCC1C=O + hydrogen atom, [H] | 412
- C-H: CCC1C[CH]CC1C=O + hydrogen atom, [H] | 407
- C-H: CCC1[CH]CCC1C=O + hydrogen atom, [H] | 407
- C-H: CCC1CC[CH]C1C=O + hydrogen atom, [H] | 404
- C-H: CC[C]1CCCC1C=O + hydrogen atom, [H] | 397
- C-C: methyl radical, [CH3] + [CH2]C1CCCC1C=O | 376
- C-H: CCC1CCCC1[C]=O + hydrogen atom, [H] | 373
- C-H: CCC1CCC[C]1C=O + hydrogen atom, [H] | 360
- C-C: ethyl radical, [CH2]C + O=CC1[CH]CCC1 | 359
- C-C: CCC1[CH]CCC1 + formyl radical, [CH]=O | 338